Conformers, computed (gas phase, atoms numbered as in the SMILES, hydrogens last, machine-learned potential, ±0.1 kcal/mol)

O=C(C[C@@H]1CCC[C@H]1Br)[C@@H]1CS[C@@H]2CNCO[C@H]21

conformer: shape | ΔE (kcal/mol)
- 1: O1-C2-C3-C4 107°; C2-C3-C4-C5 -68°; O1-C2-C10-C11 55°; S12 on C13 equatorial; C10 on C18 equatorial | 0.00
- 2: O1-C2-C3-C4 7°; C2-C3-C4-C5 63°; O1-C2-C10-C11 34°; S12 on C13 equatorial; C10 on C18 equatorial | 0.53
- 3: O1-C2-C3-C4 12°; C2-C3-C4-C5 62°; O1-C2-C10-C11 31°; S12 on C13 equatorial; C10 on C18 equatorial | 0.56

CCCC(=O)Nc1cccc(N(C)C)c1

- 1: C1-C2-C3-C4 67°; C2-C3-C4-O5 29°; C3-C4-N6-C7 -175°; C4-N6-C7-C8 173°; C10-C11-N12-C13 -18° | 0.00
- 2: C1-C2-C3-C4 175°; C2-C3-C4-O5 -50°; C3-C4-N6-C7 179°; C4-N6-C7-C8 -178°; C10-C11-N12-C13 -18° | 0.41
- 3: C1-C2-C3-C4 180°; C2-C3-C4-O5 9°; C3-C4-N6-C7 -179°; C4-N6-C7-C8 178°; C10-C11-N12-C13 -163° | 0.50
- 4: C1-C2-C3-C4 67°; C2-C3-C4-O5 32°; C3-C4-N6-C7 -175°; C4-N6-C7-C8 -5°; C10-C11-N12-C13 -20° | 1.02

C#CC[C@@H](C(=O)O)c1ccc(Cl)cc1

- 1: C2-C3-C4-C5 177°; C3-C4-C5-O6 28°; C4-C5-O7-H19 -177°; C3-C4-C8-C9 113° | 0.00
- 2: C2-C3-C4-C5 65°; C3-C4-C5-O6 38°; C4-C5-O7-H19 -177°; C3-C4-C8-C9 113° | 0.08
- 3: C2-C3-C4-C5 173°; C3-C4-C5-O6 -137°; C4-C5-O7-H19 178°; C3-C4-C8-C9 -59° | 1.44
- 4: C2-C3-C4-C5 -56°; C3-C4-C5-O6 122°; C4-C5-O7-H19 179°; C3-C4-C8-C9 103° | 1.84

O=C(Oc1nnno1)c1ccnnn1

- 1: O1-C2-O3-C4 -2°; C2-O3-C4-N5 -90°; O1-C2-C9-C10 4° | 0.00
- 2: O1-C2-O3-C4 139°; C2-O3-C4-N5 -30°; O1-C2-C9-C10 -20° | 0.16
- 3: O1-C2-O3-C4 -1°; C2-O3-C4-N5 -105°; O1-C2-C9-C10 170° | 1.50

CP(C)CC(=O)O/N=C/c1ccccc1

- 1: C1-P2-C4-C5 61°; P2-C4-C5-O6 -79°; C4-C5-O7-N8 -173°; C5-O7-N8-C9 -176°; N8-C9-C10-C11 179° | 0.00
- 2: C1-P2-C4-C5 -57°; P2-C4-C5-O6 83°; C4-C5-O7-N8 -3°; C5-O7-N8-C9 -179°; N8-C9-C10-C11 -178° | 0.43
- 3: C1-P2-C4-C5 -171°; P2-C4-C5-O6 91°; C4-C5-O7-N8 178°; C5-O7-N8-C9 -170°; N8-C9-C10-C11 4° | 1.39
- 4: C1-P2-C4-C5 -170°; P2-C4-C5-O6 97°; C4-C5-O7-N8 -2°; C5-O7-N8-C9 176°; N8-C9-C10-C11 -173° | 1.56

C=C(C)C(=S)CC(C)C

- 1: C1-C2-C4-S5 179°; C2-C4-C6-C7 104°; C4-C6-C7-C8 -62° | 0.00
- 2: C1-C2-C4-S5 39°; C2-C4-C6-C7 64°; C4-C6-C7-C8 62° | 1.46
- 3: C1-C2-C4-S5 168°; C2-C4-C6-C7 -92°; C4-C6-C7-C8 -68° | 1.65
- 4: C1-C2-C4-S5 28°; C2-C4-C6-C7 95°; C4-C6-C7-C8 172° | 2.49